## Computed geometry and vibrations of COC/C=C/C=C/C=C\C(N)=O, C9H13NO2 (isolated molecules, Å, at the energy minimum)

25
COC/C=C/C=C/C=C\C(N)=O C9H13NO2
C 0.46 -0.55 0.64
H 0.32 -4.42 4.49
C -1.22 2.45 -3.56
O -0.96 1.27 -3.74
H -2.02 4.16 -4.41
C 0.90 -4.14 3.62
H 1.97 -4.18 3.87
H -1.90 2.78 -5.45
N -1.69 3.23 -4.57
H 2.33 -2.43 2.36
H -0.35 0.55 -1.71
C -0.64 2.62 -1.12
H 1.06 -3.02 1.26
H -0.56 3.28 -0.26
H -1.27 4.23 -2.29
H 0.17 1.53 1.16
H 0.91 -0.28 2.67
C 0.86 -0.97 1.84
O 0.52 -2.84 3.25
C -1.05 3.17 -2.28
H 0.71 -4.85 2.81
C 1.25 -2.38 2.13
H 0.39 -1.26 -0.18
C -0.29 1.24 -0.88
C 0.11 0.82 0.34

Vibrational wavenumbers, cm⁻¹: 28, 39, 56, 72, 99, 106, 164, 167, 215, 226, 237, 267, 304, 349, 396, 430, 487, 538, 567, 571, 708, 749, 811, 825, 867, 904, 970, 980, 996, 1006, 1039, 1078, 1111, 1132, 1171, 1181, 1192, 1220, 1234, 1255, 1279, 1313, 1316, 1325, 1339, 1414, 1472, 1480, 1500, 1509, 1521, 1624, 1631, 1670, 1701, 1747, 2963, 2993, 3011, 3048, 3138, 3142, 3143, 3150, 3159, 3172, 3214, 3612, 3753
Zero-point energy: 545 kJ/mol
Entropy at 298.15 K (vibrations below 60 cm^-1 counted as 60): 497.3 J/(mol K)
Rotational constants (GHz): 3.748, 0.217, 0.208